Computed isomers (gas phase, 298.15 K):

C7H11ClO2 (±0.02 eV)

isomer: enthalpy above the lowest of these (eV)
CC(=O)O[C@@H]1CCC[C@H]1Cl: 0.000
CC(C)(C)C(=O)CC(=O)Cl: 0.321
O=C(O)CC[C@@H](Cl)C1CC1: 0.566
C=C(C)[C@@H](CCl)OC(C)=O: 0.647
O=C(O)C[C@@H](Cl)CC1CC1: 0.650
CC(=O)CC/C(O)=C/CCl: 0.804
C=CCCC(=O)OCCCl: 0.894
C=C(C)CC(=O)C[C@@H](O)Cl: 0.924
CC(=O)CC[C@@H](Cl)[C@@H]1CO1: 1.606
C=C[C@@H](CO)O/C=C\CCl: 2.244
C#CCC(CCl)(OC)OC: 2.989
CC#CC(CCl)(OC)OC: 3.064

C14H15NO (±0.011 eV)

C=C[C@@H](CC#N)OC/C=C/c1ccccc1: 0.000
C=C[C@@H](CC#N)OC/C=C\c1ccccc1: 0.055

C14H17NO2Si (±0.03 eV)

C[Si](C)(C)[C@@H]1COC(=O)[C@H]1c1ccc(C#N)cc1: 0.000
C[Si](C)(C)C(=O)/C=C/[C@@H](O)c1ccc(C#N)cc1: 1.366

C20H30N2S2 (±0.015 eV)

C[C@@H]1NCC[C@H]2C[C@@H](Sc3cccc(N(C)C)c3)[C@@H]3CCCS[C@@]213: 0.000
C[C@@H]1NCC[C@@H]2C[C@@H](Sc3cccc(N(C)C)c3)[C@H]3CCCS[C@]213: 0.233
C[C@@H]1NCC[C@@H]2C[C@@H](Sc3cccc(N(C)C)c3)[C@@H]3CCCS[C@]213: 0.349
C[C@@H]1NCC[C@H]2C[C@@H](Sc3cccc(N(C)C)c3)[C@@H]3CCCS[C@]213: 0.807